# Heats of reaction (calculated, gas phase, 298.15 K, ±3 kJ/mol)

reaction	type	reaction enthalpy (kJ/mol)	Gibbs energy of reaction (kJ/mol)	log10 K
CC#CCOC(=O)OCC + [H][H] (hydrogen) = CC=CCOC(=O)OCC	hydrogenation of the C#C bond to C=C	-172	-133	23.2
CC#CCOC(=O)OCC + ClCl (chlorine) = CC#CCOC(=O)OC(C)Cl + Cl (hydrogen chloride)	chlorination of a saturated carbon	-128	-125	21.9
CC#CCOC(=O)OCC + C (methane) = C#CC (propyne) + CCOC(=O)OCC	exchange of groups with methane	7	5	-0.9
CC#CCOC(=O)OCC + ClCl (chlorine) = CC#CCOC(=O)OCCCl + Cl (hydrogen chloride)	chlorination of a saturated carbon	-112	-110	19.3